## Vibrations, computed (gas phase, harmonic)

### CCc1ccc2c(c1)S[C@H](C#N)[C@@H](NN)[C@H]2S(N)(=O)=O, C12H16N4O2S2

Harmonic vibrations (cm^-1): 23, 33, 47, 49, 83, 116, 123, 127, 149, 152, 192, 208, 216, 233, 248, 260, 273, 302, 318, 355, 359, 381, 401, 415, 446, 452, 465, 492, 510, 518, 547, 566, 601, 631, 668, 697, 726, 762, 792, 806, 817, 832, 845, 894, 910, 913, 958, 973, 993, 1001, 1012, 1080, 1087, 1089, 1093, 1103, 1136, 1161, 1175, 1191, 1219, 1240, 1241, 1244, 1265, 1276, 1299, 1322, 1331, 1342, 1360, 1361, 1384, 1398, 1413, 1433, 1496, 1504, 1514, 1533, 1536, 1586, 1607, 1651, 1673, 2294, 3039, 3048, 3059, 3085, 3087, 3089, 3120, 3122, 3161, 3176, 3193, 3473, 3492, 3535, 3583, 3652
Zero-point energy: 744 kJ/mol
Entropy at 298.15 K (vibrations below 60 cm^-1 counted as 60): 605.7 J/(mol K)
Rotational constants (GHz): 0.441, 0.225, 0.176

### CCc1ccc2cc(C#Cn3ccnn3)nnc2c1, C14H11N5

Harmonic vibrations (cm^-1): 19, 26, 32, 50, 79, 127, 136, 180, 199, 206, 237, 286, 307, 391, 396, 408, 466, 473, 494, 507, 524, 558, 605, 628, 647, 697, 700, 715, 785, 786, 794, 804, 828, 848, 879, 915, 923, 934, 939, 987, 989, 999, 1007, 1066, 1079, 1095, 1113, 1123, 1157, 1169, 1194, 1211, 1274, 1282, 1295, 1300, 1317, 1358, 1372, 1388, 1415, 1439, 1447, 1493, 1497, 1506, 1514, 1528, 1545, 1588, 1631, 1674, 2340, 3040, 3043, 3090, 3120, 3125, 3172, 3191, 3193, 3195, 3283, 3303
Zero-point energy: 596 kJ/mol
Entropy at 298.15 K (vibrations below 60 cm^-1 counted as 60): 532.2 J/(mol K)
Rotational constants (GHz): 1.863, 0.117, 0.111

### CCc1ccc2cc(C(=O)Cc3ccc[nH]3)cnc2c1C(C)(C)C, C21H24N2O

Harmonic vibrations (cm^-1): 15, 18, 33, 48, 54, 94, 96, 112, 130, 134, 178, 184, 210, 220, 230, 234, 256, 282, 305, 320, 332, 344, 381, 395, 413, 422, 441, 454, 459, 516, 535, 540, 551, 562, 590, 610, 615, 630, 649, 662, 703, 709, 727, 766, 794, 800, 816, 833, 834, 835, 875, 895, 898, 934, 946, 948, 950, 952, 960, 974, 977, 981, 990, 1025, 1046, 1053, 1056, 1062, 1079, 1104, 1111, 1140, 1158, 1180, 1199, 1205, 1236, 1240, 1254, 1262, 1271, 1292, 1297, 1303, 1319, 1351, 1369, 1389, 1390, 1395, 1400, 1411, 1428, 1429, 1446, 1472, 1480, 1480, 1489, 1494, 1501, 1505, 1507, 1510, 1511, 1524, 1530, 1532, 1554, 1595, 1617, 1652, 1659, 1724, 3027, 3030, 3036, 3043, 3059, 3061, 3090, 3093, 3107, 3110, 3118, 3126, 3145, 3169, 3170, 3175, 3181, 3186, 3190, 3213, 3240, 3257, 3278, 3654
Zero-point energy: 1067 kJ/mol
Entropy at 298.15 K (vibrations below 60 cm^-1 counted as 60): 645.7 J/(mol K)
Rotational constants (GHz): 0.478, 0.123, 0.108

### CCc1ccc2cnc(NCNC(C)=O)cc2c1, C14H17N3O

Harmonic vibrations (cm^-1): 16, 27, 36, 45, 67, 84, 104, 149, 162, 199, 204, 248, 280, 318, 334, 354, 410, 416, 448, 469, 480, 491, 502, 577, 614, 630, 636, 651, 700, 711, 734, 780, 785, 792, 811, 822, 847, 884, 901, 947, 950, 965, 980, 994, 1004, 1060, 1066, 1082, 1087, 1097, 1144, 1156, 1184, 1211, 1246, 1271, 1279, 1297, 1321, 1330, 1354, 1366, 1370, 1404, 1413, 1421, 1431, 1451, 1468, 1481, 1492, 1494, 1499, 1505, 1514, 1531, 1539, 1545, 1614, 1647, 1682, 1738, 3039, 3040, 3059, 3084, 3114, 3119, 3122, 3142, 3145, 3152, 3164, 3168, 3175, 3178, 3186, 3600, 3642
Zero-point energy: 768 kJ/mol
Entropy at 298.15 K (vibrations below 60 cm^-1 counted as 60): 557.2 J/(mol K)
Rotational constants (GHz): 1.039, 0.174, 0.170

### CCc1ccc2cnccc2c1NS(=O)(=O)C1CCCCC1, C17H22N2O2S

Harmonic vibrations (cm^-1): 19, 36, 54, 75, 90, 100, 109, 133, 150, 194, 207, 222, 236, 239, 253, 276, 317, 327, 360, 373, 384, 406, 416, 438, 444, 460, 498, 519, 532, 533, 566, 584, 608, 651, 702, 711, 765, 776, 792, 806, 810, 827, 841, 854, 867, 887, 909, 912, 922, 927, 944, 952, 986, 995, 1008, 1029, 1052, 1056, 1073, 1077, 1096, 1098, 1120, 1123, 1161, 1176, 1189, 1199, 1210, 1243, 1247, 1252, 1290, 1294, 1302, 1305, 1312, 1330, 1337, 1359, 1364, 1369, 1377, 1386, 1390, 1394, 1396, 1412, 1417, 1429, 1441, 1491, 1492, 1496, 1498, 1501, 1504, 1507, 1516, 1520, 1528, 1615, 1629, 1670, 3017, 3022, 3028, 3036, 3037, 3043, 3046, 3050, 3082, 3082, 3086, 3096, 3103, 3110, 3122, 3144, 3147, 3175, 3183, 3192, 3223, 3572
Zero-point energy: 974 kJ/mol
Entropy at 298.15 K (vibrations below 60 cm^-1 counted as 60): 600.6 J/(mol K)
Rotational constants (GHz): 0.372, 0.217, 0.152

### CCc1ccc2nc(O)c(C(=O)O)c(CO)c2n1, C12H12N2O4

Harmonic vibrations (cm^-1): 38, 59, 66, 82, 90, 129, 142, 191, 239, 247, 250, 270, 332, 343, 364, 375, 417, 436, 452, 491, 543, 559, 598, 611, 614, 630, 672, 703, 713, 734, 759, 764, 790, 815, 831, 861, 900, 930, 1004, 1005, 1016, 1048, 1097, 1102, 1105, 1107, 1149, 1204, 1216, 1243, 1283, 1297, 1308, 1315, 1373, 1386, 1411, 1413, 1420, 1437, 1461, 1476, 1481, 1494, 1502, 1506, 1514, 1547, 1607, 1638, 1660, 1755, 3010, 3029, 3049, 3062, 3123, 3133, 3187, 3201, 3211, 3550, 3682, 3755
Zero-point energy: 614 kJ/mol
Entropy at 298.15 K (vibrations below 60 cm^-1 counted as 60): 525.2 J/(mol K)
Rotational constants (GHz): 0.767, 0.301, 0.223